Reaction thermochemistry, calculated (gas phase, 298.15 K, ±0.6 kcal/mol)

reaction                                                                                     heat of reaction (kcal/mol)
O=C(O)C=CC1CO1 + bromine, BrBr → O=C(O)C(Br)C(Br)C1CO1                                       -21.7
CSCC(=O)COC(C)=O + water, O → CSCC(O)(O)COC(C)=O                                             -7.9
NCC1NCc2nscc2C1Cl + nitric acid, O[N+](=O)[O-] → NCC1NCc2nsc([N+](=O)[O-])c2C1Cl + water, O  -21.7